# Bond lengths and angles of OCC[C@@H]1C[C@@H]1/C=C/c1ccc(Cl)cc1, computed (isolated molecules, atoms numbered as in the SMILES, hydrogens last)

bond: length (Å)
O1-C2: 1.418
C2-C3: 1.521
C3-C4: 1.508
C4-C5: 1.496
C5-C6: 1.511
C6-C7: 1.469
C7=C8: 1.340
C8-C9: 1.467
C9:C10: 1.397
C10:C11: 1.389
C11:C12: 1.387
C12-Cl13: 1.732
C12:C14: 1.389
C14:C15: 1.387
C6-C4: 1.524
C15:C9: 1.399
O1-H16: 0.961
C2-H17: 1.096
C2-H18: 1.088
C3-H19: 1.091
C3-H20: 1.093
C4-H21: 1.083
C5-H22: 1.079
C5-H23: 1.081
C6-H24: 1.082
C7-H25: 1.084
C8-H26: 1.086
C10-H27: 1.082
C11-H28: 1.080
C14-H29: 1.080
C15-H30: 1.082

angle: value (degrees)
O1-C2-C3: 113.3
C2-C3-C4: 113.8
C3-C4-C5: 120.5
C3-C4-C6: 123.1
C5-C4-C6: 60.0
C4-C5-C6: 60.9
C5-C6-C7: 120.6
C5-C6-C4: 59.1
C7-C6-C4: 121.3
C6-C7-C8: 123.7
C7-C8-C9: 124.7
C8-C9-C10: 119.8
C8-C9-C15: 121.9
C10-C9-C15: 118.4